Effects of one substituent (computed, isolated molecules, 298.15 K, machine-learned potential, ±0.02 eV):

Bond dissociation enthalpy

| substituent | molecule | product | bond dissociation enthalpy (eV) |
| --- | --- | --- | --- |
| trifluoromethyl | C=Cc1cocc1C(F)(F)F | C=Cc1co[c]c1C(F)(F)F + [H] | 5.255 |
| bromo | C=Cc1cocc1Br | C=Cc1co[c]c1Br + [H] | 5.267 |
| methoxy | C=Cc1cocc1OC | C=Cc1co[c]c1OC + [H] | 5.224 |
| methylsulfonyl | C=Cc1cocc1S(C)(=O)=O | C=Cc1co[c]c1S(C)(=O)=O + [H] | 5.287 |
| fluoro | C=Cc1cocc1F | C=Cc1co[c]c1F + [H] | 5.281 |

| substituent | molecule | product | bond dissociation enthalpy (eV) |
| --- | --- | --- | --- |
| 2-hydroxyethyl | N#CCCC(=N)OCCCO | [CH2]CC#N + N=[C]OCCCO | 4.086 |
| ethynyl | C#CCOC(=N)CCC#N | C#CCO[C]=N + [CH2]CC#N | 4.111 |
| tert-butyl | CC(C)(C)COC(=N)CCC#N | CC(C)(C)CO[C]=N + [CH2]CC#N | 4.089 |
| H | COC(=N)CCC#N | CO[C]=N + [CH2]CC#N | 4.097 |
| dihydroxyboryl | N#CCCC(=N)OCB(O)O | [CH2]CC#N + N=[C]OCB(O)O | 4.150 |

Deprotonation enthalpy

| substituent | molecule | product | deprotonation enthalpy (eV) |
| --- | --- | --- | --- |
| trifluoromethyl | CNC(=O)NCC(F)(F)F | CNC(=O)[N-]CC(F)(F)F | 15.163 |
| isopropyl | CNC(=O)NCC(C)C | CNC(=O)[N-]CC(C)C | 15.629 |
| methylthio | CNC(=O)NCSC | CNC(=O)[N-]CSC | 15.364 |
| acetoxy | CNC(=O)NCOC(C)=O | CNC(=O)[N-]COC(C)=O | 15.376 |
| vinyl | C=CCNC(=O)NC | C=CC[N-]C(=O)NC | 15.579 |